Isomers of C11H20BNO4S2, calculated (isolated molecules, 298.15 K, machine-learned potential, ±1.2 kJ/mol):

isomer	relative enthalpy (kJ/mol)
CN[C@]1(B(O)O)CC[C@H]1S(=O)(=O)[C@@H]1CC[C@@H]2S[C@@H]2C1	0.0
CN[C@]1(B(O)O)CC[C@@H]1S(=O)(=O)[C@H]1CC[C@H]2S[C@H]2C1	7.8